Conformers (calculated, gas phase, atoms numbered as in the SMILES, hydrogens last, ±0.1 kcal/mol):

COC(=O)C[C@H](O)CN:

conformer	shape	energy above the lowest (kcal/mol)
1	C1-O2-C3-O4 2°; O2-C3-C5-C6 -163°; C3-C5-C6-O7 -60°; C5-C6-O7-H16 56°; C5-C6-C8-N9 60°; hydrogen bond O7-H···O4 2.01 Å	0.00
2	C1-O2-C3-O4 1°; O2-C3-C5-C6 -166°; C3-C5-C6-O7 -61°; C5-C6-O7-H16 61°; C5-C6-C8-N9 -180°; hydrogen bond O7-H···O4 2.06 Å	0.43

COC[C@H](CCO)Cc1ccccc1:

conformer	shape	energy above the lowest (kcal/mol)
1	C1-O2-C3-C4 -81°; O2-C3-C4-C5 -75°; C3-C4-C5-C6 64°; C4-C5-C6-O7 -76°; C5-C6-O7-H25 70°; hydrogen bond O7-H···O2 1.84 Å	0.00
2	C1-O2-C3-C4 176°; O2-C3-C4-C5 65°; C3-C4-C5-C6 172°; C4-C5-C6-O7 -56°; C5-C6-O7-H25 -64°	0.60
3	C1-O2-C3-C4 178°; O2-C3-C4-C5 57°; C3-C4-C5-C6 53°; C4-C5-C6-O7 56°; C5-C6-O7-H25 178°	1.16
4	C1-O2-C3-C4 -176°; O2-C3-C4-C5 -178°; C3-C4-C5-C6 162°; C4-C5-C6-O7 73°; C5-C6-O7-H25 178°	1.36
5	C1-O2-C3-C4 177°; O2-C3-C4-C5 66°; C3-C4-C5-C6 171°; C4-C5-C6-O7 -171°; C5-C6-O7-H25 -61°	1.43